**Calculated bonds broken and formed (gas phase, 298.15 K, bond dissociation enthalpies in kJ/mol, ±2 kJ/mol)**

CC(C=O)CCCl + C → CC=O + CCCCCl
Broken: C-C in CC(C=O)CCCl 346.8, C-H in C 438.0
Formed: C-C in CC=O 353.0, C-H in CCCCCl 414.4
ΔH = 784.8 - 767.4 = 17.4 kJ/mol

NC1CC1C=C[N+](=O)[O-] + Cl → O=[N+]([O-])C=CC1CC1Cl + N
Broken: C-N in NC1CC1C=C[N+](=O)[O-] 405.1, Cl-H in Cl 431.1
Formed: C-Cl in O=[N+]([O-])C=CC1CC1Cl 376.1, N-H in N 448.6
ΔH = 836.2 - 824.7 = 11.5 kJ/mol